Computed positions (Å), a relaxed molecule. Atoms in the order of the SMILES, hydrogens last

C=C[C@@H](CC#N)N/C=C/OC(C)=O

Bonds of each atom but hydrogen, with their lengths:
C1: C2 1.331, H14 1.080, H15 1.083
C2: C1 1.331, C3 1.504, H16 1.086
C3: C2 1.504, C4 1.534, N7 1.453, H17 1.092
C4: C3 1.534, C5 1.464, H18 1.089, H19 1.089
C5: C4 1.464, N6 1.157
N6: C5 1.157
N7: C3 1.453, C8 1.395, H20 1.009
C8: N7 1.395, C9 1.333, H21 1.080
C9: C8 1.333, O10 1.391, H22 1.076
O10: C9 1.391, C11 1.353
C11: O10 1.353, C12 1.498, O13 1.202
C12: C11 1.498, H23 1.087, H24 1.084, H25 1.088
O13: C11 1.202

Double bonds: C1=C2, C8=C9, C11=O13
Triple bond: C5#N6

25
C=C[C@@H](CC#N)N/C=C/OC(C)=O
C -1.609 1.832 -0.760
C -2.004 0.632 -0.342
C -1.549 0.000 0.945
C -2.724 -0.199 1.911
C -3.686 -1.164 1.375
N -4.397 -1.949 0.910
N -0.889 -1.282 0.766
C 0.354 -1.327 0.135
C 1.141 -0.281 -0.118
O 2.400 -0.540 -0.649
C 3.168 0.538 -0.928
C 4.479 0.105 -1.510
O 2.826 1.674 -0.732
H -1.962 2.248 -1.692
H -0.916 2.431 -0.182
H -2.689 0.040 -0.942
H -0.841 0.667 1.441
H -2.355 -0.576 2.864
H -3.232 0.749 2.079
H -1.515 -2.005 0.443
H 0.702 -2.322 -0.102
H 0.916 0.758 0.045
H 4.306 -0.406 -2.454
H 5.107 0.975 -1.667
H 4.968 -0.597 -0.838